## Calculated bond dissociation enthalpies (isolated molecules, 298.15 K, from a machine-learned potential, ±2 kJ/mol)

### C#Cc1ccc(C(C)(C)C)cc1

bond: radicals formed | bond dissociation enthalpy (kJ/mol)
C-C: [C]#C + CC(C)(C)c1cc[c]cc1 | 587
C-H: [C]#Cc1ccc(C(C)(C)C)cc1 + [H] (hydrogen atom) | 544
C-H: C#Cc1[c]cc(C(C)(C)C)cc1 + [H] (hydrogen atom) | 475
C-H: C#Cc1c[c]c(C(C)(C)C)cc1 + [H] (hydrogen atom) | 467
C-H: C#Cc1ccc(C([CH2])(C)C)cc1 + [H] (hydrogen atom) | 427
C-C: C#Cc1cc[c]cc1 + C[C](C)C (tert-butyl radical) | 413
C-C: C#Cc1ccc([C](C)C)cc1 + [CH3] (methyl radical) | 313

### C=CNC(=O)NS(C)(=O)=O

C-H: [CH]=CNC(=O)NS(C)(=O)=O + [H] (hydrogen atom) | 474
C-H: C=[C]NC(=O)NS(C)(=O)=O + [H] (hydrogen atom) | 469
C-N: [CH]=C (vinyl radical) + CS(=O)(=O)NC([NH])=O | 465
N-H: C=CNC(=O)[N]S(C)(=O)=O + [H] (hydrogen atom) | 465
C-H: [CH2]S(=O)(=O)NC(=O)NC=C + [H] (hydrogen atom) | 436
C-N: C=CN[C]=O + CS([NH])(=O)=O | 402
N-H: C=C[N]C(=O)NS(C)(=O)=O + [H] (hydrogen atom) | 396
C-N: C=C[NH] + CS(=O)(=O)N[C]=O | 362
N-S: C=CNC([NH])=O + C[S](=O)=O | 327
C-S: C=CNC(=O)N[S](=O)=O + [CH3] (methyl radical) | 322

### O=Cn1cnnn1

C-H: O=Cn1[c]nnn1 + [H] (hydrogen atom) | 512
C-H: O=[C]n1cnnn1 + [H] (hydrogen atom) | 414
C-N: [CH]=O (formyl radical) + C1=NN=N[N]1 | 403

### COC(=O)c1c[nH]c(-c2ccccc2)n1

C-C: COC(=O)c1c[nH][c]n1 + [c]1ccccc1 (phenyl radical) | 523
C-H: COC(=O)c1[c][nH]c(-c2ccccc2)n1 + [H] (hydrogen atom) | 509
C-H: COC(=O)c1c[nH]c(-c2cc[c]cc2)n1 + [H] (hydrogen atom) | 473
C-H: COC(=O)c1c[nH]c(-c2c[c]ccc2)n1 + [H] (hydrogen atom) | 472
C-C: CO[C]=O + [c]1c[nH]c(-c2ccccc2)n1 | 470
C-H: COC(=O)c1c[nH]c(-c2[c]cccc2)n1 + [H] (hydrogen atom) | 466
C-O: C[O] (methoxy radical) + O=[C]c1c[nH]c(-c2ccccc2)n1 | 419
C-H: [CH2]OC(=O)c1c[nH]c(-c2ccccc2)n1 + [H] (hydrogen atom) | 414
N-H: COC(=O)C1=C[N]C(c2ccccc2)=N1 + [H] (hydrogen atom) | 379
C-O: [CH3] (methyl radical) + [O]C(=O)c1c[nH]c(-c2ccccc2)n1 | 366

### CCCCc1cccc([N+](=O)[O-])c1

C-H: CCCCc1cc[c]c([N+](=O)[O-])c1 + [H] (hydrogen atom) | 484
C-H: CCCCc1[c]c([N+](=O)[O-])ccc1 + [H] (hydrogen atom) | 482
C-H: CCCCc1c[c]cc([N+](=O)[O-])c1 + [H] (hydrogen atom) | 474
C-H: CCCCc1[c]ccc([N+](=O)[O-])c1 + [H] (hydrogen atom) | 473
C-C: [CH2]CCC + O=[N+]([O-])c1c[c]ccc1 | 435
C-H: [CH2]CCCc1cccc([N+](=O)[O-])c1 + [H] (hydrogen atom) | 425
C-H: CC[CH]Cc1cccc([N+](=O)[O-])c1 + [H] (hydrogen atom) | 416
C-H: C[CH]CCc1cccc([N+](=O)[O-])c1 + [H] (hydrogen atom) | 414
C-C: [CH3] (methyl radical) + [CH2]CCc1cccc([N+](=O)[O-])c1 | 376
C-C: [CH2]C (ethyl radical) + [CH2]Cc1cccc([N+](=O)[O-])c1 | 374
C-H: CCC[CH]c1cccc([N+](=O)[O-])c1 + [H] (hydrogen atom) | 369
C-C: [CH2]CC + [CH2]c1cccc([N+](=O)[O-])c1 | 326
C-N: CCCCc1c[c]ccc1 + O=[N+][O-] | 309

### COC1CCCC(Cl)C1Cl

C-H: COC1[CH]CCC(Cl)C1Cl + [H] (hydrogen atom) | 419
C-H: COC1C[CH]CC(Cl)C1Cl + [H] (hydrogen atom) | 416
C-H: COC1CC[CH]C(Cl)C1Cl + [H] (hydrogen atom) | 412
C-H: COC1CCCC(Cl)[C]1Cl + [H] (hydrogen atom) | 405
C-H: [CH2]OC1CCCC(Cl)C1Cl + [H] (hydrogen atom) | 402
C-H: COC1CCC[C](Cl)C1Cl + [H] (hydrogen atom) | 396
C-H: CO[C]1CCCC(Cl)C1Cl + [H] (hydrogen atom) | 380
C-O: C[O] (methoxy radical) + ClC1[CH]CCCC1Cl | 352
C-O: [CH3] (methyl radical) + [O]C1CCCC(Cl)C1Cl | 352
C-Cl: COC1[CH]C(Cl)CCC1 + [Cl] (chlorine atom) | 349
C-Cl: COC1CCC[CH]C1Cl + [Cl] (chlorine atom) | 348

### C=CN1CCC(C(=O)O)CC1

C-H: [CH]=CN1CCC(C(=O)O)CC1 + [H] (hydrogen atom) | 470
O-H: C=CN1CCC(C([O])=O)CC1 + [H] (hydrogen atom) | 458
C-O: C=CN1CCC([C]=O)CC1 + [OH] (hydroxyl radical) | 457
C-H: C=[C]N1CCC(C(=O)O)CC1 + [H] (hydrogen atom) | 449
C-H: C=CN1C[CH]C(C(=O)O)CC1 + [H] (hydrogen atom) | 424
C-N: [CH]=C (vinyl radical) + O=C(O)C1CC[N]CC1 | 408
C-C: C=CN1CC[CH]CC1 + O=[C]O | 385
C-H: C=CN1[CH]CC(C(=O)O)CC1 + [H] (hydrogen atom) | 382
C-H: C=CN1CC[C](C(=O)O)CC1 + [H] (hydrogen atom) | 381

### O=Cc1ccc(C(F)(F)F)[nH]1

C-H: O=Cc1c[c]c(C(F)(F)F)[nH]1 + [H] (hydrogen atom) | 505
C-H: O=Cc1[c]cc(C(F)(F)F)[nH]1 + [H] (hydrogen atom) | 503
C-F: O=Cc1ccc([C](F)F)[nH]1 + [F] (fluorine atom) | 490
C-C: O=Cc1cc[c][nH]1 + F[C](F)F | 480
C-C: [CH]=O (formyl radical) + FC(F)(F)c1cc[c][nH]1 | 456
N-H: O=CC1=CC=C(C(F)(F)F)[N]1 + [H] (hydrogen atom) | 419
C-H: O=[C]c1ccc(C(F)(F)F)[nH]1 + [H] (hydrogen atom) | 387